A relaxed molecule, calculated positions (Å). Atoms in the order of the SMILES, hydrogens last

O=[N+]([O-])C1=C[C@H](C2CC2)C1

C6 [C@H]: H12, C7, C10 anticlockwise seen from C5

atom,x (Å),y (Å),z (Å)
O1,-2.769,1.893,2.319
N2,-2.722,0.774,1.826
O3,-3.639,-0.038,1.806
C4,-1.485,0.364,1.214
C5,-0.313,0.989,1.090
C6,0.292,-0.199,0.356
C7,0.743,0.048,-1.050
C8,1.669,-0.934,-1.706
C9,2.173,0.427,-1.307
C10,-1.103,-0.908,0.523
H11,0.058,1.958,1.382
H12,1.083,-0.694,0.924
H13,-0.001,0.511,-1.688
H14,1.536,-1.137,-2.757
H15,1.994,-1.779,-1.116
H16,2.378,1.141,-2.089
H17,2.831,0.486,-0.453
H18,-1.109,-1.801,1.142
H19,-1.616,-1.101,-0.417